Bond dissociation enthalpy by substituent (computed, gas phase, 298.15 K, ±0.02 eV):

substituent	molecule	product	bond dissociation enthalpy (eV)
acetyl	C#Cc1cccc(S(=O)(=O)NCC(C)=O)c1	C#Cc1cccc(S(=O)(=O)N[CH]C(C)=O)c1 + [H]	3.621
methylthio	C#Cc1cccc(S(=O)(=O)NCSC)c1	C#Cc1cccc(S(=O)(=O)N[CH]SC)c1 + [H]	3.967
methoxy	C#Cc1cccc(S(=O)(=O)NCOC)c1	C#Cc1cccc(S(=O)(=O)N[CH]OC)c1 + [H]	4.119
hydroxy	C#Cc1cccc(S(=O)(=O)NCO)c1	C#Cc1cccc(S(=O)(=O)N[CH]O)c1 + [H]	4.124
tert-butyl	C#Cc1cccc(S(=O)(=O)NCC(C)(C)C)c1	C#Cc1cccc(S(=O)(=O)N[CH]C(C)(C)C)c1 + [H]	4.145

substituent	molecule	product	bond dissociation enthalpy (eV)
chloro	COC(=O)C(=O)Cl	CO[C]=O + O=[C]Cl	3.339
methoxycarbonyl	COC(=O)C(=O)C(=O)OC	CO[C]=O + COC(=O)[C]=O	3.348
4-methylphenyl	COC(=O)C(=O)c1ccc(C)cc1	CO[C]=O + Cc1ccc([C]=O)cc1	3.436
4-chlorophenyl	COC(=O)C(=O)c1ccc(Cl)cc1	CO[C]=O + O=[C]c1ccc(Cl)cc1	3.445
oxiranyl	COC(=O)C(=O)C1CO1	CO[C]=O + O=[C]C1CO1	3.490

substituent	molecule	product	bond dissociation enthalpy (eV)
ethyl	CCCc1cccc(OC)c1	CCCc1cc[c]c(OC)c1 + [H]	4.891
propargyl	C#CCCc1cccc(OC)c1	C#CCCc1cc[c]c(OC)c1 + [H]	4.893
dimethylphosphino	COc1cccc(CP(C)C)c1	COc1[c]ccc(CP(C)C)c1 + [H]	4.895
4-cyanophenyl	COc1cccc(Cc2ccc(C#N)cc2)c1	COc1[c]ccc(Cc2ccc(C#N)cc2)c1 + [H]	4.902
fluoro	COc1cccc(CF)c1	COc1[c]ccc(CF)c1 + [H]	4.907